Geometry and vibrations, calculated (isolated molecules, Å, at the energy minimum)

CS[C@@H]1NCC[C@@H]2O[C@@H](/C=C/n3nnnc3OC(F)(F)F)C[C@@H]21, C12H16F3N5O2S

39
C12H16F3N5O2S
C 5.0340 0.7674 0.4709
S 3.4560 -0.0976 0.3818
C 2.3559 1.2814 0.7658
N 2.5632 1.7381 2.1301
C 1.6163 2.7894 2.4938
C 0.1637 2.3460 2.3538
C -0.1171 1.8772 0.9332
O -1.3585 1.1746 0.8608
C -1.1253 -0.2307 0.9528
C -1.7060 -0.9324 -0.2390
C -2.2269 -0.2624 -1.2619
N -2.7772 -0.8501 -2.4199
N -3.2138 -0.0589 -3.4359
N -3.6542 -0.8365 -4.3562
N -3.5332 -2.1482 -4.0000
C -2.9948 -2.1141 -2.8154
O -2.6623 -3.1407 -2.0100
C -2.9206 -4.4169 -2.4621
F -2.2576 -4.6865 -3.5671
F -4.2067 -4.6107 -2.6672
F -2.5088 -5.2215 -1.5028
C 0.3993 -0.4207 1.0495
C 0.9188 0.8735 0.4276
H 5.8154 0.0158 0.3957
H 5.1139 1.2874 1.4208
H 5.1311 1.4700 -0.3536
H 2.6285 2.1143 0.1100
H 2.4787 0.9499 2.7624
H 1.8123 3.6481 1.8456
H 1.8280 3.1062 3.5137
H -0.0268 1.5226 3.0466
H -0.5258 3.1498 2.6137
H -0.1986 2.7392 0.2684
H -1.6208 -0.6089 1.8510
H -1.6758 -2.0127 -0.2257
H -2.2800 0.8139 -1.2884
H 0.7392 -1.3104 0.5240
H 0.7080 -0.5051 2.0915
H 0.8285 0.8004 -0.6586

Harmonic vibrations (cm^-1): 7, 15, 28, 38, 72, 78, 80, 101, 107, 129, 140, 149, 163, 192, 212, 260, 279, 290, 304, 329, 362, 374, 394, 416, 425, 454, 500, 515, 558, 585, 625, 636, 668, 708, 711, 722, 738, 743, 791, 796, 818, 831, 843, 868, 870, 905, 925, 940, 958, 982, 982, 989, 990, 1002, 1014, 1041, 1071, 1088, 1101, 1120, 1131, 1140, 1159, 1179, 1194, 1216, 1222, 1236, 1264, 1282, 1284, 1292, 1302, 1308, 1314, 1322, 1336, 1341, 1346, 1353, 1355, 1363, 1380, 1385, 1402, 1407, 1472, 1475, 1489, 1496, 1498, 1505, 1540, 1597, 1728, 3016, 3029, 3030, 3037, 3048, 3051, 3060, 3067, 3094, 3100, 3123, 3142, 3159, 3210, 3245, 3501
Zero-point energy: 785 kJ/mol
Entropy at 298.15 K (vibrations below 60 cm^-1 counted as 60): 637.5 J/(mol K)
Rotational constants (GHz): 0.421, 0.099, 0.091

CS[C@@H]1NCC[C@H]2O[C@@H](/C=C/n3nnnc3OC(F)(F)F)C[C@@H]21, C12H16F3N5O2S

39
C12H16F3N5O2S
C 1.4804 -2.7257 4.6193
S 0.3369 -2.6106 3.2350
C 1.1437 -1.2497 2.3382
N 1.1776 -0.0336 3.1479
C -0.1027 0.6644 3.2701
C -0.8181 0.9483 1.9399
C -0.9293 -0.3711 1.2237
O -1.4644 -0.2797 -0.0928
C -0.9683 -1.3898 -0.8502
C -0.4033 -0.9051 -2.1473
C -0.3324 0.3852 -2.4534
N 0.2135 0.8469 -3.6707
N 0.8103 0.0575 -4.5861
N 1.1692 0.8259 -5.5606
N 0.8373 2.1225 -5.3209
C 0.2524 2.0975 -4.1564
O -0.2125 3.1474 -3.4408
C -1.3879 3.7013 -3.8844
F -2.3374 2.7783 -3.9821
F -1.2517 4.2795 -5.0594
F -1.7420 4.5976 -2.9918
C 0.0949 -2.0975 0.0288
C 0.4377 -0.9889 1.0114
H 1.0680 -3.4555 5.3111
H 1.5637 -1.7586 5.1067
H 2.4593 -3.0624 4.2834
H 2.1780 -1.5515 2.1660
H 1.8824 0.5891 2.7727
H -0.7514 0.0470 3.8938
H 0.0793 1.5908 3.8114
H -0.2384 1.6468 1.3307
H -1.7979 1.3892 2.1262
H -1.5520 -1.0516 1.8197
H -1.7974 -2.0698 -1.0635
H -0.0441 -1.6493 -2.8468
H -0.6942 1.1685 -1.8074
H -0.3428 -2.9493 0.5476
H 0.9429 -2.4472 -0.5570
H 1.0402 -0.2366 0.4882

Harmonic vibrations (cm^-1): 5, 12, 18, 32, 48, 68, 91, 101, 115, 120, 131, 145, 175, 208, 225, 254, 266, 280, 318, 358, 376, 378, 398, 417, 466, 471, 516, 545, 558, 568, 588, 637, 641, 667, 706, 721, 728, 740, 744, 765, 801, 839, 846, 856, 877, 891, 919, 939, 974, 980, 981, 990, 999, 1002, 1028, 1056, 1079, 1099, 1110, 1122, 1132, 1147, 1155, 1175, 1188, 1227, 1236, 1242, 1263, 1267, 1274, 1279, 1307, 1312, 1316, 1321, 1330, 1336, 1347, 1349, 1359, 1372, 1385, 1394, 1404, 1435, 1470, 1481, 1494, 1496, 1500, 1505, 1521, 1580, 1731, 2984, 3006, 3029, 3034, 3047, 3051, 3055, 3070, 3094, 3110, 3124, 3138, 3157, 3188, 3244, 3518
Zero-point energy: 785 kJ/mol
Entropy at 298.15 K (vibrations below 60 cm^-1 counted as 60): 636.9 J/(mol K)
Rotational constants (GHz): 0.509, 0.098, 0.090

CS[C@@H]1NCCC[C@H]1/N=N/c1ccccc1[C@@H](C)OC(F)(F)F, C15H20F3N3OS

43
C15H20F3N3OS
C -0.8284 1.0852 -5.4927
S 0.2029 1.5888 -4.1064
C -0.7863 0.8627 -2.7658
N -2.1262 1.4225 -2.7234
C -2.1763 2.7934 -2.2180
C -1.4960 2.9639 -0.8644
C -0.0591 2.4581 -0.9385
C 0.0086 1.0229 -1.4617
N -0.6179 0.1310 -0.4779
N 0.2263 -0.4392 0.2374
C -0.3167 -1.3384 1.2056
C -1.6082 -1.8578 1.1191
C -2.0540 -2.7512 2.0790
C -1.2115 -3.1251 3.1238
C 0.0759 -2.6108 3.2044
C 0.5421 -1.7189 2.2410
C 1.9186 -1.1105 2.3365
C 1.8963 0.2528 3.0001
O 2.7440 -1.9890 3.1430
C 3.9059 -2.3413 2.5918
F 4.6855 -1.2870 2.3101
F 3.7545 -3.0136 1.4441
F 4.5545 -3.1177 3.4429
H -0.4155 1.5513 -6.3838
H -1.8467 1.4280 -5.3325
H -0.8115 0.0039 -5.6117
H -0.8856 -0.2028 -2.9825
H -2.6973 0.8237 -2.1391
H -3.2232 3.0899 -2.1689
H -1.6880 3.4335 -2.9552
H -2.0491 2.4049 -0.1063
H -1.5068 4.0144 -0.5693
H 0.5169 3.0888 -1.6191
H 0.4300 2.4989 0.0362
H 1.0477 0.7191 -1.6047
H -2.2367 -1.5589 0.2936
H -3.0512 -3.1622 2.0120
H -1.5552 -3.8253 3.8717
H 0.7323 -2.9117 4.0070
H 2.3471 -1.0348 1.3401
H 1.4765 0.1703 4.0016
H 2.9042 0.6571 3.0659
H 1.2778 0.9311 2.4151

Harmonic vibrations (cm^-1): 5, 14, 26, 35, 42, 62, 68, 80, 99, 122, 130, 140, 162, 178, 204, 227, 242, 247, 263, 280, 305, 323, 357, 378, 410, 445, 460, 472, 498, 501, 530, 553, 568, 598, 629, 634, 654, 695, 709, 715, 743, 762, 778, 796, 804, 836, 862, 871, 884, 895, 920, 940, 972, 979, 981, 983, 1007, 1008, 1032, 1043, 1065, 1068, 1092, 1095, 1125, 1139, 1143, 1166, 1174, 1184, 1202, 1210, 1217, 1235, 1251, 1270, 1304, 1314, 1323, 1334, 1336, 1348, 1357, 1358, 1364, 1385, 1394, 1405, 1405, 1415, 1470, 1482, 1484, 1486, 1494, 1496, 1496, 1500, 1501, 1522, 1569, 1632, 1652, 3035, 3037, 3046, 3046, 3048, 3049, 3057, 3080, 3089, 3102, 3114, 3136, 3138, 3141, 3156, 3188, 3201, 3215, 3218, 3514
Zero-point energy: 905 kJ/mol
Entropy at 298.15 K (vibrations below 60 cm^-1 counted as 60): 667.3 J/(mol K)
Rotational constants (GHz): 0.372, 0.110, 0.097